Reaction energies (calculated, isolated molecules, 298.15 K, ±0.5 to 1 kcal/mol)

reaction: type | ΔH (kcal/mol)
O=C(O)C1NCC1Cl = O=C(O)C1C=CN1 + Cl (hydrogen chloride): loss of hydrogen chloride | 17.4
O=C(O)C1NCC1Cl + C (methane) = CC1NCC1Cl + O=CO (formic acid): exchange of groups with methane | 6.2
O=C(O)C1NCC1Cl + CN (methylamine) = CNC(=O)C1NCC1Cl + O (water): condensation of the acid with methylamine | -9.4
O=C(O)C1NCC1Cl + CO (methanol) = COC(=O)C1NCC1Cl + O (water): esterification with methanol | -4.6
O=C(O)C1NCC1Cl = O=C(O)C1=CCN1 + Cl (hydrogen chloride): loss of hydrogen chloride | 16.7
O=C(O)C1NCC1Cl + ClCl (chlorine) = O=C(O)C1NCC1(Cl)Cl + Cl (hydrogen chloride): chlorination of a saturated carbon | -26.4
O=C(O)C1NCC1Cl + ClCl (chlorine) = O=C(O)C1NC(Cl)C1Cl + Cl (hydrogen chloride): chlorination of a saturated carbon | -31.5
O=C(O)C1NCC1Cl = ClC1CNC1 + O=C=O (carbon dioxide): loss of carbon dioxide | -5.3
CC(C)c1cccc2ccc(C3CC3)cc12 + C (methane) = CC (ethane) + CCc1cccc2ccc(C3CC3)cc12: exchange of groups with methane | 3.0
CC(C)c1cccc2ccc(C3CC3)cc12 + ClCl (chlorine) = CC(C)c1cc(Cl)cc2ccc(C3CC3)cc12 + Cl (hydrogen chloride): chlorination of the aromatic ring | -30.0
CC(C)c1cccc2ccc(C3CC3)cc12 + ClCl (chlorine) = CC(C)c1ccc(Cl)c2ccc(C3CC3)cc12 + Cl (hydrogen chloride): chlorination of the aromatic ring | -29.5
CC(C)c1cccc2ccc(C3CC3)cc12 + O[N+](=O)[O-] (nitric acid) = CC(C)c1cc([N+](=O)[O-])cc2ccc(C3CC3)cc12 + O (water): nitration of the aromatic ring with nitric acid | -32.0
CC(C)c1cccc2ccc(C3CC3)cc12 + O[N+](=O)[O-] (nitric acid) = CC(C)c1cccc2c([N+](=O)[O-])cc(C3CC3)cc12 + O (water): nitration of the aromatic ring with nitric acid | -27.3
CC(C)c1cccc2ccc(C3CC3)cc12 + ClCl (chlorine) = CC(C)c1cccc2ccc(C3(Cl)CC3)cc12 + Cl (hydrogen chloride): chlorination of a saturated carbon | -28.6
CC(C)c1cccc2ccc(C3CC3)cc12 + ClCl (chlorine) = CC(C)c1cccc2ccc(C3CC3Cl)cc12 + Cl (hydrogen chloride): chlorination of a saturated carbon | -27.8
CC(C)c1cccc2ccc(C3CC3)cc12 + [H][H] (hydrogen) = CCCc1ccc2cccc(C(C)C)c2c1: opening of the three-membered ring with hydrogen | -35.9
O=CCC(CC1CO1)c1ccc([N+](=O)[O-])cc1 + O[N+](=O)[O-] (nitric acid) = O=CCC(CC1CO1)c1ccc([N+](=O)[O-])cc1[N+](=O)[O-] + O (water): nitration of the aromatic ring with nitric acid | -23.7
O=CCC(CC1CO1)c1ccc([N+](=O)[O-])cc1 + [H][H] (hydrogen) = O=[N+]([O-])c1ccc(C(CCO)CC2CO2)cc1: hydrogenation of the C=O bond | -16.8
O=CCC(CC1CO1)c1ccc([N+](=O)[O-])cc1 + O (water) = O=CCC(CC(O)CO)c1ccc([N+](=O)[O-])cc1: opening of the epoxide with water | -22.2
O=CCC(CC1CO1)c1ccc([N+](=O)[O-])cc1 + OO (hydrogen peroxide) = O=C(O)CC(CC1CO1)c1ccc([N+](=O)[O-])cc1 + O (water): oxidation of the C(=O)-H group with hydrogen peroxide | -87.4
O=CCC(CC1CO1)c1ccc([N+](=O)[O-])cc1 + NO (hydroxylamine) = O=[N+]([O-])c1ccc(C(CC=NO)CC2CO2)cc1 + O (water): oxime formation | -12.7
O=CCC(CC1CO1)c1ccc([N+](=O)[O-])cc1 + ClCl (chlorine) = O=CCC(CC1CO1)c1ccc([N+](=O)[O-])c(Cl)c1 + Cl (hydrogen chloride): chlorination of the aromatic ring | -22.1
O=CCC(CC1CO1)c1ccc([N+](=O)[O-])cc1 + C#N (hydrogen cyanide) = N#CC(O)CC(CC1CO1)c1ccc([N+](=O)[O-])cc1: addition of hydrogen cyanide to the carbonyl group | -12.5
O=CCC(CC1CO1)c1ccc([N+](=O)[O-])cc1 + O (water) = O=[N+]([O-])c1ccc(C(CC(O)O)CC2CO2)cc1: hydration of the carbonyl group | -7.6